Calculated geometry (gas phase, Å, at the energy minimum)

47
C15H25F2N3O2
H -3.77 0.25 1.60
H 2.52 0.94 1.63
C 2.37 3.00 -1.12
O 0.12 0.73 1.89
C -2.06 -2.94 -0.18
C 3.81 0.76 -0.09
H 1.58 2.52 -1.71
C -2.86 -1.64 -0.16
C 0.22 0.26 0.77
C -1.80 -1.69 1.94
H -3.92 2.03 -0.08
C -2.87 0.53 1.05
H -2.31 -0.70 -2.03
H -4.32 0.70 -1.95
H -3.80 -1.83 0.36
C -3.22 -0.95 -1.46
H 3.10 0.70 -2.15
H -2.70 -3.80 -0.39
H -1.29 -2.93 -0.95
H 4.61 1.27 0.45
H 4.83 1.04 -1.98
O 3.64 2.63 -1.63
H -3.83 -1.60 -2.08
C -3.27 1.18 -0.27
H 2.28 4.07 -1.27
C 3.85 1.23 -1.54
H -2.37 1.56 -0.76
H 3.35 -1.35 -0.49
H -1.80 -3.87 1.80
H 1.27 0.34 -0.96
H -0.35 -3.12 1.17
H -2.72 -1.80 2.52
C -2.06 -0.73 0.78
C -1.43 -3.01 1.24
H 2.98 3.21 0.92
C 2.24 2.64 0.35
H -1.02 -1.32 2.61
C 2.48 1.15 0.57
H -2.30 1.23 1.66
N 1.40 0.32 0.04
F 5.31 -0.99 -0.52
H 1.25 2.90 0.73
C 4.08 -0.72 0.01
F 4.12 -1.09 1.32
N -4.01 0.23 -1.11
H -0.52 -0.96 -0.66
N -0.80 -0.38 0.12

Structure: O=C(N[C@@H]1CCOC[C@@H]1C(F)F)N[C@]12CCC[C@@H]1CNCC2

47
C15H25F2N3O2
H 3.08 0.50 3.55
C 2.04 0.58 3.88
H -1.95 -0.31 -0.69
H -1.12 2.33 -1.64
F -1.42 -1.45 -2.56
H 2.83 -1.92 3.47
C 2.18 -2.26 0.59
O 0.62 1.40 -0.33
C 2.31 -0.78 0.98
C -1.50 -0.52 -3.56
H 0.10 0.71 -2.91
H -0.76 1.47 -5.17
N 1.61 -0.60 4.62
H 3.15 -2.76 0.59
C -1.19 1.83 -4.24
H 2.40 -0.11 0.13
H -3.68 0.81 -2.28
H 3.19 -0.63 1.62
H -2.53 -0.50 -3.90
H -3.53 2.23 -1.26
N -1.50 0.60 -0.65
C -0.97 0.82 -3.11
C 0.86 -1.78 2.61
H 0.12 0.98 3.05
H -0.95 -0.81 1.23
H 1.65 -3.75 2.13
H -0.16 -1.84 2.98
C -0.25 0.58 -0.05
C -3.20 2.61 -3.35
C -3.10 1.72 -2.12
C 1.05 -0.48 1.80
F -0.73 -0.99 -4.57
C 1.21 -2.90 1.62
H 0.31 -3.26 1.12
H 1.45 1.61 2.08
H -2.74 3.59 -3.13
H 1.55 -2.68 4.42
C -1.64 1.40 -1.85
H 2.14 -0.68 5.48
C 1.79 -1.80 3.82
H -4.24 2.78 -3.64
O -2.57 2.03 -4.48
H 1.97 1.45 4.53
C 1.13 0.77 2.68
N -0.10 -0.41 0.88
H 1.78 -2.35 -0.41
H -0.70 2.77 -3.98

Structure: O=C(N[C@@H]1CCOC[C@@H]1C(F)F)N[C@]12CCC[C@H]1CNCC2

47
C15H25F2N3O2
H -1.85 3.17 -2.35
H 2.45 1.76 -0.81
H 0.82 -0.79 3.05
O -1.43 -1.84 -0.33
H 0.44 3.04 -1.47
H -1.41 2.33 -4.48
C -0.21 2.17 -1.37
N -0.69 2.22 -3.78
H 1.66 -1.19 -3.25
N -0.71 -0.05 0.86
H 1.84 0.49 0.25
H 1.73 1.85 -3.09
C -0.02 -1.45 2.83
O -1.01 -0.91 4.98
H -2.35 0.59 5.10
H -1.42 -2.65 3.96
F 1.35 -2.10 1.03
C 2.75 -0.26 -1.60
H 0.01 0.65 0.91
H -0.57 0.09 -4.00
H -0.28 -3.16 1.47
N -0.18 -0.30 -1.40
C -1.29 2.24 -2.45
C 2.16 -0.25 -3.03
H 2.65 -1.24 -1.14
H -1.99 1.41 -2.30
H -1.94 -1.32 1.88
H -2.92 -0.84 4.22
F 1.24 -3.44 2.75
H 2.92 -0.10 -3.80
C -0.58 -1.97 4.16
H 0.49 1.05 -5.04
H -2.47 0.96 2.60
H -0.84 1.17 3.25
C -1.63 0.44 3.07
C 1.17 0.91 -3.01
C 0.06 0.99 -4.04
C -2.06 -0.18 4.38
C -0.80 -0.79 -0.29
H -0.69 2.21 -0.39
H 0.18 -2.51 4.71
C 0.50 -2.58 1.98
C 1.95 0.79 -0.79
C -1.12 -0.64 2.12
H -0.31 -0.90 -2.19
H 3.81 -0.01 -1.60
C 0.63 0.91 -1.57

Structure: O=C(N[C@@H]1CCOC[C@H]1C(F)F)N[C@@]12CCC[C@H]1CNCC2

47
C15H23N5O3S
H 0.26 2.52 -4.70
H 1.39 -2.24 3.33
C -0.17 -3.73 3.51
N -1.12 -2.05 -0.03
H -0.08 -3.56 4.58
H 2.99 2.65 -1.39
C 1.94 2.57 -1.68
C -0.98 2.01 -0.84
O -0.15 -3.04 -0.38
H -0.39 0.04 -1.28
H -0.91 -1.28 3.23
C -0.39 -1.58 2.32
H 2.22 3.57 -3.57
H -1.98 4.00 1.37
C 0.35 2.48 -3.61
N 0.21 -0.35 1.81
O -1.56 -3.71 3.24
C 1.53 1.17 0.40
H 1.06 -3.09 1.83
H -0.23 3.32 -3.22
N -2.23 2.39 -1.23
H 1.43 3.43 -1.25
H -2.36 -1.50 1.47
N -2.73 3.22 -0.36
C -1.82 -3.57 1.85
H 1.95 0.44 -1.52
O 1.71 -1.18 0.31
C 1.13 -0.24 0.86
C -1.48 -2.14 1.38
H -2.87 -3.79 1.70
H 0.67 -2.52 -0.34
S 0.74 2.55 1.31
C 0.60 -2.66 2.71
H -1.28 1.08 -3.36
C -0.23 1.17 -3.09
H 2.59 1.28 0.64
C -0.09 1.05 -1.57
H -0.17 0.52 2.15
H 0.23 -4.73 3.28
H -1.22 -4.28 1.28
H 2.40 1.83 -3.65
C 1.36 1.27 -1.13
H 0.31 0.34 -3.55
C -0.70 2.64 0.34
C 1.81 2.63 -3.20
N -1.80 3.38 0.61
H -1.93 -2.31 -0.59

Structure: O=C(N[C@@H]1CCOC[C@@H]1NO)[C@@H]1Sc2[nH]nnc2[C@H]2CCCC[C@H]21

47
C15H23N5O3S
H -2.65 2.16 0.79
H 0.45 0.81 -2.74
C -2.05 2.32 2.86
H 2.51 -1.12 2.61
N -0.66 1.70 0.94
H 3.60 -0.83 -4.00
H 3.21 -0.00 -1.73
C -1.55 1.35 3.95
H -3.50 0.22 2.00
C 1.13 -1.34 -0.21
H 2.13 -2.85 -3.92
N 2.06 -1.34 1.74
H 0.31 -2.94 -2.21
O -0.74 0.33 3.38
S 2.22 1.14 0.53
H -0.94 1.85 4.69
H -0.85 -1.19 2.05
C 0.66 -1.98 -2.60
C -2.00 1.65 1.49
N -2.39 -0.47 0.34
C 1.80 -0.54 0.68
H -0.00 -1.70 -3.43
H -0.55 -0.78 -1.31
H 0.10 1.45 1.56
H -2.40 0.88 4.47
H -2.69 -1.44 0.44
H 2.74 -2.45 -2.32
N 1.01 -2.58 0.36
H 1.38 2.44 -1.23
C 2.52 0.29 -2.52
C -0.42 1.68 -0.38
C 1.10 0.43 -1.95
C 1.04 1.48 -0.83
H -3.07 2.62 3.08
H -2.84 0.71 -1.05
H -2.13 -1.19 3.28
N 1.58 -2.58 1.53
H -1.43 3.22 2.83
H 1.95 -0.43 -4.47
H 2.85 1.27 -2.88
C 0.52 -0.93 -1.50
C -2.46 0.19 1.63
C 2.58 -0.75 -3.63
C -1.54 -0.56 2.61
O -3.38 0.09 -0.53
C 2.08 -2.10 -3.12
O -1.28 1.83 -1.24

Structure: O=C(N[C@@H]1CCOC[C@@H]1NO)[C@H]1Sc2[nH]nnc2[C@@H]2CCCC[C@H]12

33
C10H18N2O3
C -0.62 -1.11 0.68
H -1.45 1.39 -1.70
N 1.58 -0.07 1.16
H 3.48 -0.44 -1.62
C -2.13 2.82 0.31
H -0.36 0.80 1.22
H 1.51 0.54 -0.81
C 2.97 -2.02 -0.22
O -2.58 1.85 1.24
C -3.04 0.38 -0.63
H -3.03 1.50 -2.48
C -2.52 1.49 -1.52
N -1.03 0.17 0.79
H 2.69 1.38 0.16
H 1.05 -1.83 -1.18
H -2.35 3.78 0.76
O -1.36 -2.04 0.39
H -2.98 -0.10 1.47
H 4.31 -0.33 -0.08
H 3.35 -2.30 0.77
C 0.87 -1.34 0.93
H 2.25 -0.20 1.91
C 3.35 -0.57 -0.54
C 1.45 -2.17 -0.22
H 1.14 -3.21 -0.11
H 0.93 -1.92 1.85
H 3.43 -2.70 -0.93
C -2.44 0.53 0.77
C 2.27 0.40 -0.04
H -4.12 0.46 -0.54
H -2.79 -0.60 -1.02
H -1.04 2.71 0.16
O -2.78 2.75 -0.91

Structure: O=C(N[C@@H]1CCOCO1)[C@H]1CCCCN1